Calculated geometry (isolated molecules, Å, at the energy minimum)

N#C/C=C/N=[N+]=[N-], C3H2N4

Rotational constants (GHz): 20.062, 1.039, 0.988

9
N#C/C=C/N=[N+]=[N-] C3H2N4
H 0.36 -1.14 0.02
C -0.52 0.58 -0.85
N 0.95 -0.17 2.19
N -1.10 -0.57 -3.09
N 0.39 0.54 1.34
N 1.46 -0.70 3.04
C 0.09 -0.10 0.14
C -0.84 -0.06 -2.08
H -0.79 1.62 -0.72

C[C@@H](CN(c1cccnc1)c1cn[nH]n1)[C@@H]1CC[C@H](NN)C1, C15H23N7

Rotational constants (GHz): 0.472, 0.138, 0.115

45
C[C@@H](CN(c1cccnc1)c1cn[nH]n1)[C@@H]1CC[C@H](NN)C1 C15H23N7
H -2.22 0.15 0.98
C 1.92 -0.97 5.24
N 3.67 1.86 0.25
H -0.21 -1.67 -4.38
H -1.12 1.41 1.55
C -0.93 -0.48 -1.36
C 2.23 0.91 1.43
C -0.37 -0.80 -3.75
C 0.49 -0.60 0.68
C 2.89 1.90 2.18
H -2.14 -0.23 -5.55
H -1.09 -0.64 2.96
C 0.63 -1.31 5.63
H 0.24 1.11 -0.56
C -0.22 -0.74 3.59
H -1.45 1.31 -2.47
C 0.18 -0.99 -2.32
H -1.49 -1.34 -0.97
H 0.43 -2.03 -2.12
N -2.37 0.27 -4.70
N -0.43 -1.20 4.82
H 2.76 2.21 3.20
N -3.79 0.42 -4.58
C 2.13 -0.50 3.96
H 4.22 2.10 -0.55
C 1.04 -0.37 3.09
N 2.74 0.90 0.19
H 1.24 -1.08 0.06
H 2.74 -1.09 5.93
H 0.10 0.05 -4.23
H 0.43 -1.68 6.63
C -1.87 0.32 -2.27
H -4.06 1.23 -5.12
H -2.07 1.66 0.09
H 3.13 -0.26 3.62
C -0.39 0.31 -0.17
H -2.87 0.44 -1.86
H -4.28 -0.38 -4.96
H -2.42 -1.41 -3.41
H -0.12 -1.39 1.13
C -1.85 -0.47 -3.57
N 1.17 0.10 1.78
N 3.81 2.48 1.40
H 1.09 -0.41 -2.18
C -1.52 0.92 0.66

C[C@@H](CN(c1cccnc1)c1cn[nH]n1)[C@H]1CC[C@@H](NN)C1, C15H23N7

Rotational constants (GHz): 0.454, 0.139, 0.120

45
C[C@@H](CN(c1cccnc1)c1cn[nH]n1)[C@H]1CC[C@@H](NN)C1 C15H23N7
H -0.64 2.52 6.32
N 1.37 3.50 -1.34
C 0.51 2.62 0.34
H -2.34 -2.48 -1.61
H 1.86 3.59 -2.21
H -0.25 4.63 1.05
H -1.08 -3.83 -3.10
H -2.42 1.00 0.59
H 1.17 -0.97 -2.02
H 1.45 -5.24 -3.09
H 1.22 0.12 0.40
H 1.27 -4.48 -4.52
C -0.59 -2.88 -2.88
H 0.09 -0.38 1.65
H 1.00 3.93 5.09
C 0.74 -3.07 -2.16
C -0.97 1.20 3.37
H -1.56 0.42 2.91
C 0.21 0.26 0.77
C 0.27 4.02 0.35
C 0.65 2.94 3.22
H -0.66 0.54 -1.15
C -0.46 2.37 5.26
C -0.08 1.94 2.58
H 1.37 3.53 2.67
H 0.66 -3.92 -1.45
C -2.23 -0.00 0.21
H -2.42 -0.72 1.01
N 1.21 2.32 -0.75
C -0.52 -1.55 -0.80
H -0.68 -2.24 0.04
H -1.77 -1.09 -2.51
H -2.95 -0.20 -0.58
C -1.44 -1.98 -1.97
H 1.65 -1.86 -0.57
C 0.45 3.16 4.57
N 1.86 -4.54 -3.70
H 2.73 -3.20 -2.55
N 1.86 -3.27 -3.07
C 0.89 -1.79 -1.35
C -0.80 -0.14 -0.30
H -0.38 -2.39 -3.84
N 0.06 1.65 1.22
N 0.84 4.54 -0.73
N -1.16 1.40 4.67

CSCN=C=S, C3H5NS2

Rotational constants (GHz): 4.654, 1.200, 1.036

11
CSCN=C=S C3H5NS2
H -2.39 0.41 -0.97
H 2.02 -0.76 -1.11
C -1.39 0.56 -0.57
H -1.07 1.58 -0.80
S -0.10 -1.07 3.11
N 1.31 -0.46 0.80
H 1.44 0.87 -0.75
S -0.32 -0.64 -1.38
C 1.24 -0.19 -0.60
H -1.42 0.40 0.50
C 0.67 -0.72 1.77

C=C(F)/C(=N\O)n1c(N(N)B(O)O)cnc1Oc1csc(N)c1, C10H12BFN6O4S

Rotational constants (GHz): 0.487, 0.127, 0.116

35
C=C(F)/C(=N\O)n1c(N(N)B(O)O)cnc1Oc1csc(N)c1 C10H12BFN6O4S
H 3.55 0.10 -3.00
N 1.00 1.76 -1.97
O 3.29 -0.69 1.59
O -0.69 -1.36 1.15
C -1.07 0.32 -1.84
H -1.60 0.55 -2.74
H 4.07 1.42 1.14
C -1.80 -2.12 1.44
C -4.02 -2.64 1.78
H 3.36 3.13 1.45
H -5.78 -1.80 1.35
C -0.68 -0.64 0.02
O 3.05 2.49 -3.02
O 2.69 0.18 -2.59
H -0.25 3.25 -2.40
C 3.22 2.09 1.19
H 0.46 3.38 -0.94
C 0.13 0.81 -1.43
S -3.19 -4.02 2.40
H -3.45 -0.76 0.85
C 2.00 1.63 0.94
H -5.87 -3.42 1.62
H 2.58 3.32 -2.88
N 2.16 -0.84 0.80
N -5.41 -2.57 1.88
H 3.54 -1.61 1.73
C -3.15 -1.69 1.31
C -1.65 -3.35 1.99
N -1.58 -0.58 -0.91
H -0.74 -3.89 2.18
N 0.62 3.13 -1.91
B 2.28 1.48 -2.55
F 0.95 2.48 1.01
C 1.58 0.28 0.55
N 0.39 0.18 -0.20

CN(C)[C@@H]1CN[C@@H]2CCN[C@@H]3NCCCC[C@@H]3[C@H]2[C@H]([N+](=O)[O-])C1, C16H31N5O2

Rotational constants (GHz): 0.449, 0.175, 0.142

54
CN(C)[C@@H]1CN[C@@H]2CCN[C@@H]3NCCCC[C@@H]3[C@H]2[C@H]([N+](=O)[O-])C1 C16H31N5O2
C -0.99 4.87 1.23
C -1.60 -1.49 -1.47
H 0.07 -4.89 -2.92
H -1.29 -1.67 0.58
N 0.57 -3.34 -1.65
O -1.54 1.57 -2.52
H 0.91 -1.22 3.26
H -0.18 3.15 -0.78
H 2.31 4.44 0.98
H -2.40 -4.59 -2.85
N 1.65 0.74 1.75
H 1.19 4.93 -0.30
C 1.75 -2.34 1.65
H 1.06 2.16 3.17
H -1.56 -3.23 -3.58
H -0.72 2.47 1.69
H 1.32 2.28 -0.54
H -1.08 -1.27 -2.41
H 1.41 5.94 1.13
H -3.38 -2.53 -2.07
H 2.73 -1.92 1.88
N 1.65 -2.45 0.20
C -0.64 -1.52 -0.28
H 1.68 -3.32 2.14
C 1.35 2.11 2.12
H -1.50 1.16 -0.19
H -0.59 -5.00 -1.30
N 0.29 4.23 1.51
H 2.28 0.70 0.96
C 0.33 -2.77 -0.33
H 0.76 -2.62 -2.33
N -0.53 1.09 -2.02
H -1.77 4.40 1.84
H -0.37 0.36 1.98
H -2.58 -3.27 -0.70
H -0.92 5.92 1.51
C -1.73 -3.75 -2.63
C -0.40 -4.31 -2.13
C 0.66 -1.45 2.22
H -2.30 -0.67 -1.31
O 0.44 0.69 -2.65
H 2.27 -3.17 -0.15
H 2.27 2.68 2.02
C -0.46 1.07 -0.51
C 0.29 2.37 -0.18
H -0.15 -3.57 0.25
H -1.28 4.81 0.18
C -2.40 -2.78 -1.67
C 0.49 -0.11 1.50
C 0.25 2.79 1.29
C 1.35 4.91 0.78
H 1.13 -0.33 -0.53
H -0.28 -1.99 2.24
C 0.18 -0.23 -0.02